## Calculated proton affinities (gas phase, 298.15 K, ±0.02 eV)

### CC(C)C1COC(c2ccccc2)C1

ion formed	atom	proton affinity (eV)
CC(C)C1C[OH+]C(c2ccccc2)C1	O	8.974

### CC1CC(Br)CO1

ion formed	atom	proton affinity (eV)
CC1CC(Br)C[OH+]1	O	8.526

### CC1CC(C(F)(F)F)CO1

ion formed	atom	proton affinity (eV)
CC1CC(C(F)(F)F)C[OH+]1	O	8.371

### CC1CC(C(N)=O)CO1

ion formed	atom	proton affinity (eV)
CC1CC(C(N)=[OH+])CO1	O	9.444

### CC1CC(C2CC2)CO1

ion formed	atom	proton affinity (eV)
CC1CC(C2CC2)C[OH+]1	O	8.824

### CC1CC(C=O)CO1

ion formed	atom	proton affinity (eV)
CC1CC(C=O)C[OH+]1	O	8.787

### CC1CC(Cl)CO1

ion formed	atom	proton affinity (eV)
CC1CC(Cl)C[OH+]1	O	8.503

### CC1CC(O)CO1

ion formed	atom	proton affinity (eV)
CC1CC(O)C[OH+]1	O	8.716
CC1CC([OH2+])CO1	O	8.294